Distorted molecules, calculated positions (pm), relaxed positions (pm), forces (nN, ±0.014) and work on the way back, half of force times distance (zJ). Atoms in the order of the SMILES, hydrogens last

C=C[C@@H](N/C=C/B(O)O)[C@H]1CO1

C1: at (176.4, -225.4, -4.9); relaxed (176.9, -225.2, -1.5); force (1.419, -3.067, 2.685); work (5)
C2: at (162.6, -103.5, 38.1); relaxed (164.9, -98.6, 37.7); force (-0.050, 4.119, -0.644); work (10)
C3: at (113.7, 10.4, -49.0); relaxed (112.3, 10.8, -50.3); force (-1.278, -0.889, -1.968); work (2)
N4: at (1.2, 79.6, 12.3); relaxed (2.7, 81.5, 14.4); force (0.063, 2.188, 0.300); work (2)
C5: at (-112.8, 16.1, 54.7); relaxed (-109.6, 13.3, 54.4); force (3.369, -3.800, -0.638); work (11)
C6: at (-233.5, 66.1, 73.6); relaxed (-231.6, 66.6, 76.0); force (-1.948, 0.289, 0.852); work (-1)
B7: at (-348.8, -24.2, 125.1); relaxed (-347.6, -21.0, 126.0); force (2.204, 1.959, -0.955); work (4)
O8: at (-470.4, 21.1, 153.2); relaxed (-473.7, 27.4, 151.6); force (-3.479, 3.562, 0.276); work (17)
O9: at (-331.9, -153.9, 144.6); relaxed (-327.7, -154.8, 146.7); force (2.331, -3.082, -0.131); work (6)
C10: at (223.1, 111.1, -80.9); relaxed (220.6, 111.9, -76.6); force (-2.482, 0.513, 3.955); work (12)
C11: at (295.8, 114.1, -200.5); relaxed (294.1, 112.9, -202.5); force (0.401, -1.477, -4.813); work (5)
O12: at (191.3, 212.6, -179.3); relaxed (189.8, 208.2, -177.9); force (0.461, -1.291, 0.276); work (3)
H13: at (142.4, -257.9, -97.6); relaxed (145.5, -256.5, -100.2); force (-0.720, -0.574, -2.459); work (2)
H14: at (219.9, -302.0, 61.4); relaxed (217.6, -300.8, 64.1); force (-0.459, 0.655, -0.710); work (0)
H15: at (195.2, -69.9, 134.4); relaxed (194.7, -68.7, 137.6); force (0.238, -0.270, 0.885); work (1)
H16: at (80.3, -30.0, -147.4); relaxed (81.7, -31.8, -146.6); force (0.434, -0.075, 0.624); work (1)
H17: at (-15.7, 172.9, -25.1); relaxed (-14.9, 172.6, -25.3); force (0.401, -0.575, 0.114); work (0)
H18: at (-91.4, -92.4, 72.2); relaxed (-93.5, -92.3, 72.9); force (-0.851, 1.496, -0.082); work (1)
H19: at (-245.9, 172.3, 59.4); relaxed (-244.9, 172.8, 57.0); force (-0.283, 0.450, -0.225); work (0)
H20: at (-480.7, 116.9, 137.0); relaxed (-481.1, 121.5, 136.3); force (0.098, -1.650, 0.324); work (-4)
H21: at (-409.1, -199.0, 174.7); relaxed (-407.9, -197.2, 178.0); force (-1.004, -0.347, 0.377); work (0)
H22: at (264.7, 153.9, 9.2); relaxed (267.2, 154.2, 11.8); force (0.461, 0.128, 0.143); work (1)
H23: at (268.8, 36.0, -280.0); relaxed (270.8, 38.5, -277.6); force (0.957, 2.031, 1.837); work (6)
H24: at (396.2, 155.6, -204.3); relaxed (393.8, 154.6, -205.7); force (-0.281, -0.291, -0.023); work (0)

Sum of the work: 84 zJ. Energy above the relaxed shape: 83 zJ

NC/C=C\[C@@H]1C[C@H]1c1cccs1

N1: at (-109.1, 385.7, 57.9); relaxed (-104.0, 376.4, 65.2); force (-7.677, -7.733, 0.185); work (17)
C2: at (-92.9, 314.2, -71.2); relaxed (-92.9, 300.0, -59.3); force (2.598, -16.715, 18.248); work (227)
C3: at (-209.9, 200.0, -71.5); relaxed (-202.1, 197.8, -64.2); force (5.402, 4.700, 0.669); work (18)
C4: at (-193.6, 70.9, -67.9); relaxed (-186.9, 65.2, -73.2); force (2.058, -4.662, -3.472); work (29)
C5: at (-64.9, -0.7, -93.8); relaxed (-60.3, -9.6, -80.8); force (0.623, -1.780, 3.816); work (34)
C6: at (-66.7, -128.2, -168.7); relaxed (-55.3, -139.0, -158.1); force (1.534, -3.105, 4.795); work (51)
C7: at (-58.8, -149.5, -9.8); relaxed (-51.1, -143.0, -8.5); force (9.787, 4.926, -4.486); work (51)
C8: at (76.2, -189.2, 72.3); relaxed (73.9, -178.8, 61.3); force (-5.938, 1.763, -9.277); work (67)
C9: at (180.7, -252.7, 8.2); relaxed (181.9, -248.9, 15.0); force (-0.359, 2.966, 10.340); work (41)
C10: at (277.6, -259.1, 118.6); relaxed (285.9, -261.4, 111.5); force (5.454, -4.284, -8.818); work (59)
C11: at (251.8, -201.0, 231.9); relaxed (254.9, -200.8, 229.6); force (-1.841, 2.055, 3.489); work (-7)
S12: at (93.4, -125.0, 226.1); relaxed (100.2, -127.6, 223.8); force (1.558, -1.281, 0.946); work (6)
H13: at (-96.5, 326.3, 144.9); relaxed (-87.3, 315.3, 144.2); force (-0.833, 0.467, -3.160); work (-5)
H14: at (-42.3, 444.9, 68.4); relaxed (-33.5, 448.8, 68.6); force (8.279, 8.244, 0.747); work (53)
H15: at (11.9, 260.1, -69.1); relaxed (4.7, 252.8, -73.1); force (-3.069, 1.482, -0.879); work (7)
H16: at (-101.7, 363.2, -145.4); relaxed (-106.4, 370.3, -141.7); force (-1.907, 11.239, -14.897); work (17)
H17: at (-298.1, 245.0, -46.0); relaxed (-302.5, 237.8, -56.7); force (-3.918, 1.438, 0.181); work (2)
H18: at (-272.3, -4.1, -87.3); relaxed (-276.5, 3.9, -74.4); force (-0.470, 1.368, 1.461); work (16)
H19: at (34.9, 50.6, -84.6); relaxed (31.4, 47.5, -80.5); force (-2.181, -0.838, -0.505); work (4)
H20: at (-151.6, -183.9, -203.6); relaxed (-146.3, -171.5, -206.3); force (-0.692, 1.072, -0.952); work (6)
H21: at (27.8, -163.9, -203.8); relaxed (35.7, -160.9, -211.8); force (0.446, 0.274, -1.393); work (8)
H22: at (-134.3, -180.6, 43.8); relaxed (-142.5, -173.8, 40.7); force (-7.225, -1.608, 3.286); work (19)
H23: at (195.5, -281.5, -88.7); relaxed (186.2, -291.1, -84.3); force (-0.006, -1.274, -3.339); work (-1)
H24: at (377.0, -305.4, 85.5); relaxed (378.7, -313.6, 93.9); force (-1.999, 0.884, 2.124); work (4)
H25: at (312.7, -203.9, 318.6); relaxed (314.2, -195.6, 319.4); force (0.375, 0.401, 0.894); work (2)

Sum of the work: 725 zJ. Energy above the relaxed shape: 715 zJ

C=C/C=C/C=C/C(=O)O

C1: at (-11.0, 129.2, 379.0); relaxed (-11.0, 129.2, 379.0); force (-0.006, -0.003, 0.002); work (0)
C2: at (-49.8, 129.9, 250.7); relaxed (-49.8, 129.9, 250.7); force (-0.047, 0.052, -0.008); work (0)
C3: at (5.6, 41.6, 150.4); relaxed (5.6, 41.6, 150.4); force (-0.050, 0.033, 0.013); work (0)
C4: at (-33.2, 42.0, 21.2); relaxed (-33.2, 42.0, 21.2); force (0.271, -0.212, 0.202); work (0)
C5: at (22.6, -47.0, -77.5); relaxed (22.6, -47.0, -77.5); force (4.107, -3.721, 1.722); work (0)
C6: at (-15.1, -48.4, -206.4); relaxed (-15.1, -48.4, -206.4); force (0.307, -0.303, 0.101); work (0)
C7: at (46.8, -142.7, -300.8); relaxed (46.8, -142.7, -300.8); force (0.065, -0.083, 0.023); work (0)
O8: at (132.6, -223.5, -274.7); relaxed (132.6, -223.5, -274.7); force (-0.048, 0.041, -0.074); work (0)
O9: at (-4.5, -129.0, -425.1); relaxed (-4.5, -129.0, -425.1); force (0.010, 0.022, 0.009); work (0)
H10: at (65.4, 61.0, 413.7); relaxed (65.4, 61.0, 413.7); force (0.013, -0.019, 0.002); work (0)
H11: at (-54.7, 196.2, 451.4); relaxed (-54.7, 196.2, 451.4); force (0.003, 0.008, -0.008); work (0)
H12: at (-126.6, 199.2, 218.1); relaxed (-126.6, 199.2, 218.1); force (0.031, -0.025, 0.018); work (0)
H13: at (82.0, -28.5, 182.4); relaxed (82.0, -28.5, 182.4); force (0.005, 0.001, -0.034); work (0)
H14: at (-109.6, 111.9, -11.3); relaxed (-109.6, 111.9, -11.3); force (0.009, -0.034, -0.048); work (0)
H15: at (114.6, -130.8, -39.8); relaxed (99.3, -116.8, -46.1); force (-4.689, 4.250, -1.991); work (72)
H16: at (-91.2, 18.2, -244.8); relaxed (-91.2, 18.2, -244.8); force (0.027, 0.007, 0.069); work (0)
H17: at (41.6, -193.5, -480.1); relaxed (41.6, -193.5, -480.1); force (-0.007, -0.013, 0.000); work (0)

Sum of the work: 72 zJ. Energy above the relaxed shape: 88 zJ

CCCC(=O)/C=C(\O)NC(C)=O

C1: at (211.0, -304.3, 89.9); relaxed (203.7, -305.3, 99.6); force (-1.262, 4.788, 4.188); work (23)
C2: at (168.1, -287.4, -55.1); relaxed (144.8, -321.7, -39.9); force (-4.317, -19.907, 7.498); work (449)
C3: at (92.1, -174.3, -100.3); relaxed (105.8, -188.3, -101.9); force (8.608, -11.752, -7.462); work (147)
C4: at (-7.1, -128.8, -32.3); relaxed (-10.9, -122.2, -32.6); force (-9.048, 15.245, 2.719); work (67)
O5: at (-95.4, -187.0, 22.9); relaxed (-97.8, -192.9, 22.3); force (-4.754, -5.290, 4.077); work (20)
C6: at (-19.9, 19.4, -54.2); relaxed (-19.2, 20.9, -35.8); force (-30.588, -21.465, 16.204); work (122)
C7: at (-130.0, 70.7, 28.2); relaxed (-127.5, 80.7, 22.5); force (4.356, 7.540, -7.393); work (64)
O8: at (-226.2, 12.9, 82.5); relaxed (-223.7, 12.4, 81.4); force (-1.278, -6.472, 2.419); work (-1)
N9: at (-157.4, 212.7, 17.7); relaxed (-152.7, 216.1, 29.1); force (0.156, 1.773, 1.947); work (14)
C10: at (-60.2, 320.8, -26.3); relaxed (-76.0, 320.2, -20.5); force (-27.992, 4.067, 13.535); work (259)
C11: at (-131.5, 465.5, 5.1); relaxed (-137.1, 455.7, 4.0); force (-1.991, -0.305, -3.937); work (9)
O12: at (34.9, 310.1, -72.8); relaxed (28.9, 303.5, -78.2); force (23.660, -3.669, -11.472); work (-28)
H13: at (139.2, -242.4, 157.6); relaxed (131.8, -258.1, 166.5); force (0.454, -2.872, -1.209); work (15)
H14: at (284.7, -232.2, 104.1); relaxed (293.4, -243.4, 96.9); force (4.355, 1.366, 0.773); work (9)
H15: at (242.2, -400.4, 142.4); relaxed (230.8, -401.7, 142.5); force (-1.209, 1.765, -2.261); work (6)
H16: at (67.6, -382.6, -12.2); relaxed (56.8, -385.6, -35.6); force (2.301, 2.937, -3.081); work (19)
H17: at (217.6, -386.0, -97.7); relaxed (217.2, -370.8, -105.1); force (-1.142, 4.792, -1.781); work (43)
H18: at (71.4, -208.2, -196.6); relaxed (75.1, -202.2, -206.0); force (-1.470, 0.726, -3.210); work (15)
H19: at (176.5, -129.2, -97.9); relaxed (190.3, -119.2, -103.3); force (7.270, 9.705, -1.537); work (103)
H20: at (44.3, 63.8, -77.3); relaxed (57.0, 80.7, -82.2); force (26.594, 19.326, -10.114); work (357)
H21: at (-194.6, -93.9, 78.2); relaxed (-195.4, -84.5, 71.3); force (-0.136, 2.543, -0.617); work (14)
H22: at (-242.2, 252.9, 74.9); relaxed (-238.6, 239.0, 76.5); force (3.828, -2.331, -2.404); work (21)
H23: at (-52.1, 547.0, -33.0); relaxed (-67.6, 531.7, -29.6); force (-3.628, -2.702, 1.500); work (51)
H24: at (-248.3, 467.8, -55.9); relaxed (-230.5, 465.0, -51.5); force (6.079, 0.202, 2.200); work (59)
H25: at (-165.1, 477.2, 109.5); relaxed (-158.9, 470.0, 109.7); force (1.157, -0.003, -0.585); work (4)

Sum of the work: 1861 zJ. Energy above the relaxed shape: 1840 zJ

C#C[C@@H](O)C(=O)CCC(=O)O

C1: at (-213.5, 241.4, -173.5); relaxed (-207.8, 246.6, -170.9); force (19.252, -10.986, 3.695); work (31)
C2: at (-93.9, 175.9, -143.9); relaxed (-102.9, 188.1, -162.0); force (-30.151, 16.393, -4.210); work (274)
C3: at (20.6, 124.5, -148.2); relaxed (23.9, 115.3, -148.8); force (16.325, -11.574, -4.315); work (81)
O4: at (132.9, 188.8, -200.4); relaxed (133.1, 192.3, -189.8); force (2.571, 1.408, 5.293); work (31)
C5: at (57.3, 65.4, -21.2); relaxed (42.2, 69.7, -4.0); force (3.357, 1.196, 11.181); work (73)
O6: at (167.1, 110.0, 45.2); relaxed (144.5, 98.2, 53.9); force (-8.029, -3.774, -5.996); work (87)
C7: at (-66.6, -15.1, 56.7); relaxed (-69.2, -8.6, 60.4); force (-0.951, 4.472, 1.675); work (19)
C8: at (-13.5, -109.8, 172.6); relaxed (-15.1, -109.1, 160.1); force (-5.346, -1.237, -5.964); work (41)
C9: at (54.3, -208.9, 95.0); relaxed (69.2, -212.3, 90.4); force (10.084, -6.437, -3.165); work (93)
O10: at (76.6, -210.8, -25.5); relaxed (90.5, -215.2, -28.1); force (-2.105, 0.138, 2.799); work (-19)
O11: at (133.6, -305.6, 173.5); relaxed (119.3, -302.9, 176.1); force (-12.568, 16.981, 11.154); work (127)
H12: at (-295.6, 297.1, -179.3); relaxed (-299.4, 299.5, -180.2); force (-4.686, 3.006, -0.038); work (13)
H13: at (-1.7, 4.5, -213.6); relaxed (17.6, 23.3, -208.3); force (1.244, 4.091, 2.024); work (56)
H14: at (205.0, 199.8, -88.7); relaxed (193.2, 193.7, -114.0); force (-4.433, -1.569, -5.365); work (99)
H15: at (-134.8, -58.4, -30.7); relaxed (-128.6, -57.3, -16.9); force (2.287, 1.108, 3.794); work (34)
H16: at (-129.2, 69.6, 128.1); relaxed (-134.4, 63.4, 110.2); force (2.506, -3.026, -4.275); work (41)
H17: at (-96.2, -171.2, 213.8); relaxed (-95.4, -160.3, 213.1); force (0.379, 1.792, 1.038); work (10)
H18: at (49.6, -56.7, 234.1); relaxed (46.9, -60.4, 235.2); force (1.786, 1.289, 2.791); work (-3)
H19: at (170.1, -363.0, 128.0); relaxed (172.4, -364.2, 123.6); force (8.480, -13.272, -12.116); work (44)

Sum of the work: 1132 zJ. Energy above the relaxed shape: 1293 zJ